Tautomers (calculated, isolated molecules, 298.15 K, from a machine-learned potential, ±0.02 eV)

tautomer A	tautomer B	ΔH (A to B) (eV)	ΔG (A to B) (eV)	B at equilibrium (%)
CCCCC(C)=C(C)O	CCCCC(C)C(C)=O	-0.477	-0.490	>99
C=C(O)C(C)CCCC	CCCCC(C)C(C)=O	-0.517	-0.550	>99
O=C(O)CNC1=CC=CC(=O)C1	O=C(O)CNc1cccc(O)c1	-0.578	-0.535	>99
O=C(O)C=NC1=CCCC(=O)C1	O=C(O)CNc1cccc(O)c1	-0.901	-0.890	>99
O=C(O)C=NC1=CCCC(O)=C1	O=C(O)CNc1cccc(O)c1	-1.192	-1.194	>99
O=C(O)CN=C1CC=CC(=O)C1	O=C(O)CNc1cccc(O)c1	-0.798	-0.782	>99
CC=C1C=C(C(N)=O)N=N1	C=Cc1cc(C(N)=O)n[nH]1	-0.864	-0.872	>99
C=Cc1cc(C(N)=O)[nH]n1	C=Cc1cc(C(N)=O)n[nH]1	-0.022	-0.006	56
C=Cc1cc(C(=N)O)n[nH]1	C=Cc1cc(C(N)=O)n[nH]1	-0.551	-0.583	>99
C=CC1=CC(=C(N)O)N=N1	C=Cc1cc(C(N)=O)n[nH]1	-1.111	-1.143	>99
C=C(O)NC(N)(O)CC#N	CC(=O)NC(N)(O)CC#N	-1.159	-1.199	>99
CC(O)=NC(N)(O)CC#N	CC(=O)NC(N)(O)CC#N	-0.509	-0.529	>99
NC1C=CNC1=NO	Nc1cc[nH]c1NO	-0.042	-0.073	95
NC1C=CN=C1NO	Nc1cc[nH]c1NO	-0.434	-0.481	>99
NC1C=CNC1N=O	Nc1cc[nH]c1NO	-0.994	-1.037	>99
C=Cc1cscc1OC(=C)O	C=Cc1cscc1OC(C)=O	-1.065	-1.067	>99
C=C(O)Nc1ccc(Cc2ccccc2)nn1	CC(=O)Nc1ccc(Cc2ccccc2)nn1	-0.950	-0.988	>99
CC(=O)N=c1ccc(Cc2ccccc2)n[nH]1	CC(=O)Nc1ccc(Cc2ccccc2)nn1	-0.159	-0.186	>99
CC(O)=Nc1ccc(Cc2ccccc2)nn1	CC(=O)Nc1ccc(Cc2ccccc2)nn1	-0.219	-0.263	>99
C=C(O)N=c1ccc(Cc2ccccc2)n[nH]1	CC(=O)Nc1ccc(Cc2ccccc2)nn1	-1.220	-1.261	>99
CC(O)=C(Cl)NC(=O)c1ccccc1	CC(=O)C(Cl)NC(=O)c1ccccc1	-0.400	-0.452	>99
CC(O)=C(Cl)N=C(O)c1ccccc1	CC(=O)C(Cl)NC(=O)c1ccccc1	-0.774	-0.813	>99
C=C(O)C(Cl)NC(=O)c1ccccc1	CC(=O)C(Cl)NC(=O)c1ccccc1	-0.551	-0.618	>99
CC(=O)C(Cl)N=C(O)c1ccccc1	CC(=O)C(Cl)NC(=O)c1ccccc1	-0.545	-0.599	>99